**Reaction enthalpies from bond strengths, calculated (gas phase, 298.15 K, bond dissociation enthalpies in kJ/mol, machine-learned potential, ±2 kJ/mol)**

N#CC1(N)CC1[N+](=O)[O-] + methane, C -> CC1(N)CC1[N+](=O)[O-] + hydrogen cyanide, C#N: ΔH 8 kJ/mol
  broken: C-C in N#CC1(N)CC1[N+](=O)[O-] 483, C-H in methane, C 438
  formed: C-C in CC1(N)CC1[N+](=O)[O-] 385, C-H in hydrogen cyanide, C#N 528

CC(C)C1CCCC1S + hydrogen sulfide, S -> CC(C)S + mercaptocyclopentane, SC1CCCC1: ΔH 22 kJ/mol
  broken: C-C in CC(C)C1CCCC1S 352, S-H in hydrogen sulfide, S 380
  formed: C-S in CC(C)S 308, C-H in mercaptocyclopentane, SC1CCCC1 402

N#CCc1ccc(N)cc1 + water, O -> N#CC(O)c1ccc(N)cc1 + hydrogen, [H][H]: ΔH 98 kJ/mol
  broken: C-H in N#CCc1ccc(N)cc1 334, O-H in water, O 496
  formed: C-O in N#CC(O)c1ccc(N)cc1 297, H-H in hydrogen, [H][H] 435

O=C(CCO)OCS + chlorine, ClCl -> hydrogen chloride, Cl + O=C(CC(O)Cl)OCS: ΔH -140 kJ/mol
  broken: H-C in O=C(CCO)OCS 398, Cl-Cl in chlorine, ClCl 242
  formed: H-Cl in hydrogen chloride, Cl 431, C-Cl in O=C(CC(O)Cl)OCS 349

Cc1cc(N(C)C)ccn1 + hydrogen, [H][H] -> CN(C)c1ccncc1 + methane, C: ΔH -34 kJ/mol
  broken: C-C in Cc1cc(N(C)C)ccn1 417, H-H in hydrogen, [H][H] 435
  formed: C-H in CN(C)c1ccncc1 448, C-H in methane, C 438